## Computed bonds broken and formed (gas phase, 298.15 K, bond dissociation enthalpies in kJ/mol, machine-learned potential, ±3 kJ/mol)

N#Cc1ccc(C(=O)CC(=O)O)cc1 + chloromethane, CCl → propionic acid, CCC(=O)O + N#Cc1ccc(C(=O)Cl)cc1
Broken: C-C in N#Cc1ccc(C(=O)CC(=O)O)cc1 328.9, C-Cl in chloromethane, CCl 349.7
Formed: C-C in propionic acid, CCC(=O)O 362.8, C-Cl in N#Cc1ccc(C(=O)Cl)cc1 350.8
ΔH = 678.6 - 713.6 = -35.0 kJ/mol